**Computed bond dissociation enthalpies of CS(=O)(=O)C1CCCC(C=O)C1 (gas phase, 298.15 K, machine-learned potential, ±0.02 eV)**

bond  radicals formed                                    bond dissociation enthalpy (eV)
C-S   [CH3] (methyl radical) + O=CC1CCCC([S](=O)=O)C1    3.112
C-S   C[S](=O)=O + O=CC1C[CH]CCC1                        3.148
C-C   CS(=O)(=O)C1C[CH]CCC1 + [CH]=O (formyl radical)    3.608
C-H   [CH2]S(=O)(=O)C1CCCC(C=O)C1 + [H] (hydrogen atom)  4.517
C-H   CS(=O)(=O)[C]1CCCC(C=O)C1 + [H] (hydrogen atom)    4.233
C-H   CS(=O)(=O)C1[CH]CCC(C=O)C1 + [H] (hydrogen atom)   4.350
C-H   CS(=O)(=O)C1C[CH]CC(C=O)C1 + [H] (hydrogen atom)   4.304
C-H   CS(=O)(=O)C1CC[CH]C(C=O)C1 + [H] (hydrogen atom)   4.303
C-H   CS(=O)(=O)C1CCC[C](C=O)C1 + [H] (hydrogen atom)    3.792
C-H   CS(=O)(=O)C1CCCC([C]=O)C1 + [H] (hydrogen atom)    3.893
C-H   CS(=O)(=O)C1[CH]C(C=O)CCC1 + [H] (hydrogen atom)   4.313